## Calculated conformers (gas phase, atoms numbered as in the SMILES, hydrogens last, ±0.1 kcal/mol)

### CS(=O)(=O)/C=C/C=N/Cl

| conformer | shape | energy above the lowest (kcal/mol) |
| --- | --- | --- |
| 1 | C1-S2-C5-C6 114°; C5-C6-C7-N8 179° | 0.00 |
| 2 | C1-S2-C5-C6 -116°; C5-C6-C7-N8 -15° | 1.86 |
| 3 | C1-S2-C5-C6 180°; C5-C6-C7-N8 180° | 3.63 |

15
CS(=O)(=O)/C=C/C=N/Cl conformer 1, 0.00 kcal/mol
C 0.9637 0.7762 -2.2707
S 1.5323 0.0289 -0.7772
O 2.6749 0.7620 -0.3228
O 1.6023 -1.3856 -0.9852
C 0.2265 0.3515 0.3560
C -0.5008 -0.6546 0.8486
C -1.5448 -0.4274 1.8353
N -2.2085 -1.4457 2.2404
Cl -3.4186 -1.0442 3.3954
H 1.7654 0.6345 -2.9925
H 0.7950 1.8358 -2.0998
H 0.0595 0.2728 -2.5996
H 0.1068 1.3846 0.6556
H -0.3195 -1.6709 0.5237
H -1.7342 0.5823 2.1925

15
CS(=O)(=O)/C=C/C=N/Cl conformer 2, 1.86 kcal/mol
C 1.2213 2.0699 -0.8123
S -0.0713 1.0078 -1.3716
O -1.2097 1.8193 -1.6801
O 0.4745 0.1141 -2.3496
C -0.4642 0.0759 0.0658
C -0.2570 -1.2421 0.0753
C -0.6025 -2.1093 1.2074
N -0.8581 -1.5766 2.3422
Cl -1.2613 -2.7257 3.5558
H 0.8547 2.6712 0.0151
H 1.4685 2.7066 -1.6592
H 2.0774 1.4681 -0.5223
H -0.9185 0.6169 0.8848
H 0.1688 -1.7118 -0.8025
H -0.6224 -3.1843 1.0512

15
CS(=O)(=O)/C=C/C=N/Cl conformer 3, 3.63 kcal/mol
C -0.2377 2.5368 -0.9647
S 0.5162 1.5371 0.2766
O 1.9313 1.5393 0.0606
O -0.0106 1.9228 1.5504
C -0.0979 -0.0727 -0.1090
C 0.2665 -1.1200 0.6363
C -0.2204 -2.4575 0.3477
N 0.1714 -3.4142 1.1051
Cl -0.4813 -4.9402 0.6489
H -1.3181 2.4845 -0.8630
H 0.0941 2.2039 -1.9443
H 0.1101 3.5491 -0.7735
H -0.7650 -0.1562 -0.9577
H 0.9356 -1.0049 1.4795
H -0.8942 -2.6079 -0.4929

### CS(=O)(=O)/C=C/C=N\Cl

| conformer | shape | energy above the lowest (kcal/mol) |
| --- | --- | --- |
| 1 | C1-S2-C5-C6 -113°; C5-C6-C7-N8 -178° | 0.00 |
| 2 | C1-S2-C5-C6 -118°; C5-C6-C7-N8 -35° | 2.93 |
| 3 | C1-S2-C5-C6 -179°; C5-C6-C7-N8 180° | 3.48 |

15
CS(=O)(=O)/C=C/C=N\Cl conformer 1, 0.00 kcal/mol
C -1.6974 0.1307 -1.8455
S -0.1745 -0.6717 -1.4604
O 0.8923 0.1219 -1.9900
O -0.3006 -2.0565 -1.8003
C -0.1038 -0.5808 0.2970
C 0.8269 0.1689 0.8940
C 0.9464 0.1886 2.3451
N 1.7461 0.8614 3.0883
Cl 2.8388 1.9016 2.2478
H -2.5146 -0.3920 -1.3564
H -1.8008 0.0611 -2.9264
H -1.6396 1.1695 -1.5341
H -0.8063 -1.2104 0.8285
H 1.5091 0.7574 0.2961
H 0.2781 -0.4498 2.9163

15
CS(=O)(=O)/C=C/C=N\Cl conformer 2, 2.93 kcal/mol
C 1.7978 0.1732 -1.6009
S 0.2868 0.9983 -1.2188
O 0.5681 2.3922 -1.0513
O -0.7115 0.5609 -2.1487
C -0.1145 0.3561 0.3727
C -1.2455 -0.3353 0.5243
C -1.8088 -0.8401 1.7803
N -1.2847 -1.2990 2.8552
Cl 0.4423 -1.3484 2.9162
H 2.1222 0.5757 -2.5582
H 2.5310 0.3987 -0.8313
H 1.6106 -0.8937 -1.6763
H 0.5603 0.6283 1.1696
H -1.8597 -0.4896 -0.3560
H -2.8943 -0.8774 1.8231

15
CS(=O)(=O)/C=C/C=N\Cl conformer 3, 3.48 kcal/mol
C -1.8096 1.1111 1.6448
S -1.1145 -0.3602 0.9667
O -0.4822 -1.0887 2.0239
O -2.1043 -0.9974 0.1527
C 0.1483 0.2677 -0.0972
C 0.8900 -0.5767 -0.8202
C 1.9324 -0.0694 -1.6982
N 2.7449 -0.7045 -2.4605
Cl 2.5834 -2.4243 -2.4402
H -1.0442 1.6467 2.1994
H -2.5959 0.7759 2.3172
H -2.2294 1.7147 0.8452
H 0.2829 1.3419 -0.1242
H 0.7278 -1.6445 -0.7671
H 2.0704 1.0077 -1.7421

### C=C[C@@H]1CCC[C@H](C(F)(F)F)[C@@H]1CO

| conformer | shape | energy above the lowest (kcal/mol) |
| --- | --- | --- |
| 1 | C1-C2-C3-C4 4°; C6-C7-C8-F9 -50°; C7-C12-C13-O14 166°; C12-C13-O14-H29 66°; C2 on C3 equatorial; C8 on C7 equatorial; C13 on C12 axial | 0.00 |
| 2 | C1-C2-C3-C4 -127°; C6-C7-C8-F9 -54°; C7-C12-C13-O14 -67°; C12-C13-O14-H29 170°; C2 on C3 equatorial; C8 on C7 equatorial; C13 on C12 axial | 0.35 |
| 3 | C1-C2-C3-C4 137°; C6-C7-C8-F9 -180°; C7-C12-C13-O14 98°; C12-C13-O14-H29 -75°; C2 on C3 equatorial; C8 on C7 equatorial; C13 on C12 axial | 1.04 |
| 4 | C1-C2-C3-C4 3°; C6-C7-C8-F9 68°; C7-C12-C13-O14 -70°; C12-C13-O14-H29 -84°; C2 on C3 equatorial; C8 on C7 equatorial; C13 on C12 axial | 1.08 |
| 5 | C1-C2-C3-C4 -127°; C6-C7-C8-F9 69°; C7-C12-C13-O14 176°; C12-C13-O14-H29 -55°; C2 on C3 equatorial; C8 on C7 equatorial; C13 on C12 axial | 1.48 |

### C=C[C@@H]1CCC[C@H](C(F)(F)F)[C@H]1CO

| conformer | shape | energy above the lowest (kcal/mol) |
| --- | --- | --- |
| 1 | C1-C2-C3-C4 -115°; C6-C7-C8-F9 -74°; C7-C12-C13-O14 60°; C12-C13-O14-H29 -175°; C2 on C3 equatorial; C8 on C7 equatorial; C13 on C12 equatorial | 0.00 |
| 2 | C1-C2-C3-C4 16°; C6-C7-C8-F9 163°; C7-C12-C13-O14 65°; C12-C13-O14-H29 -164°; C2 on C3 equatorial; C8 on C7 equatorial; C13 on C12 equatorial | 1.19 |
| 3 | C1-C2-C3-C4 96°; C6-C7-C8-F9 164°; C7-C12-C13-O14 58°; C12-C13-O14-H29 -175°; C2 on C3 equatorial; C8 on C7 equatorial; C13 on C12 equatorial | 2.10 |
| 4 | C1-C2-C3-C4 15°; C6-C7-C8-F9 43°; C7-C12-C13-O14 61°; C12-C13-O14-H29 76°; C2 on C3 equatorial; C8 on C7 equatorial; C13 on C12 equatorial | 2.64 |
| 5 | C1-C2-C3-C4 99°; C6-C7-C8-F9 -76°; C7-C12-C13-O14 57°; C12-C13-O14-H29 88°; C2 on C3 equatorial; C8 on C7 equatorial; C13 on C12 equatorial | 2.88 |

### [SiH3][C@@H](Cl)COc1ccccc1

| conformer | shape | energy above the lowest (kcal/mol) |
| --- | --- | --- |
| 1 | Si1-C2-C4-O5 57°; C2-C4-O5-C6 -177°; C4-O5-C6-C7 -1° | 0.00 |
| 2 | Si1-C2-C4-O5 58°; C2-C4-O5-C6 178°; C4-O5-C6-C7 -177° | 0.01 |
| 3 | Si1-C2-C4-O5 -47°; C2-C4-O5-C6 -178°; C4-O5-C6-C7 176° | 0.12 |
| 4 | Si1-C2-C4-O5 54°; C2-C4-O5-C6 76°; C4-O5-C6-C7 8° | 0.43 |
| 5 | Si1-C2-C4-O5 172°; C2-C4-O5-C6 179°; C4-O5-C6-C7 179° | 0.62 |

### CS/C=C(/NC(=O)c1cscn1)c1cnc[nH]1

| conformer | shape | energy above the lowest (kcal/mol) |
| --- | --- | --- |
| 1 | C1-S2-C3-C4 148°; C3-C4-N5-C6 -10°; C4-N5-C6-O7 3°; N5-C6-C8-C9 179°; C3-C4-C13-C14 165°; hydrogen bond N5-H···N12 2.17 Å | 0.00 |
| 2 | C1-S2-C3-C4 -131°; C3-C4-N5-C6 -13°; C4-N5-C6-O7 0°; N5-C6-C8-C9 -179°; C3-C4-C13-C14 175°; hydrogen bond N5-H···N12 2.16 Å | 0.14 |
| 3 | C1-S2-C3-C4 161°; C3-C4-N5-C6 126°; C4-N5-C6-O7 6°; N5-C6-C8-C9 -179°; C3-C4-C13-C14 34°; hydrogen bond N5-H···N12 2.21 Å; hydrogen bond N17-H···O7 1.89 Å | 0.93 |
| 4 | C1-S2-C3-C4 159°; C3-C4-N5-C6 20°; C4-N5-C6-O7 0°; N5-C6-C8-C9 178°; C3-C4-C13-C14 33°; hydrogen bond N5-H···N12 2.19 Å | 2.44 |